Enthalpies of isomers, computed (gas phase, 298.15 K):

**C9H10OS (±0.9 kJ/mol)**

isomer: enthalpy above the lowest of these (kJ/mol)
S[C@@H](c1ccccc1)[C@@H]1CO1: 0.0
S[C@@H](c1ccccc1)[C@H]1CO1: 0.9

**C8H12O4S (±1 kJ/mol)**

CC(=O)[C@@H]1CC[C@@H](S(C)(=O)=O)C1=O: 0.0
CC(=O)[C@@H]1CC[C@H](S(C)(=O)=O)C1=O: 2.3

**C12H14N2O3 (±3 kJ/mol)**

COc1ccc([C@@](N)(C#N)CCC(=O)O)cc1: 0.0
COC(=O)C[C@@](N)(C#N)c1ccc(OC)cc1: 43.5
C=C(CN)CO/C=C\c1ccc([N+](=O)[O-])cc1: 394.8

**C7H12F2O4 (±2 kJ/mol)**

COC(COC(C)=O)(OC)C(F)F: 0.0
COC(=O)CC(OC)(OC)C(F)F: 11.7
COC(=O)C(CC(F)F)(OC)OC: 12.7

**C11H12N2O (±1 kJ/mol)**

C=C(C)[C@@H]1C(=O)N[C@H]1c1ccncc1: 0.0
C=C(C)[C@@H]1C(=O)N[C@@H]1c1ccncc1: 1.2

**C14H18O2 (±1.1 kJ/mol)**

C=C[C@@H](CC(C)=O)C[C@H](C=C)c1ccco1: 0.0
C=C[C@@H](CC(C)=O)C[C@@H](C=C)c1ccco1: 3.1

**C17H24F3NO2S (±1.4 kJ/mol)**

CC1(C)CC[C@@H]([C@@H](Nc2ccccc2)S(C)(=O)=O)[C@H](C(F)(F)F)C1: 0.0
CC1(C)CC[C@@H]([C@H](Nc2ccccc2)S(C)(=O)=O)[C@H](C(F)(F)F)C1: 8.7
CC1(C)CC[C@@H]([C@H](Nc2ccccc2)S(C)(=O)=O)[C@@H](C(F)(F)F)C1: 12.5
CC1(C)CC[C@@H]([C@@H](Nc2ccccc2)S(C)(=O)=O)[C@@H](C(F)(F)F)C1: 17.5

**C8H15NOS (±0.9 kJ/mol)**

ON[C@@H]1CC[C@@H]2CCC[C@H]2S1: 0.0
ON[C@@H]1CC[C@@H]2CCC[C@@H]2S1: 3.3
ON[C@@H]1CC[C@H]2CCC[C@H]2S1: 7.5
ON[C@@H]1CC[C@H]2CCC[C@@H]2S1: 9.5